# Reaction thermochemistry (computed, gas phase, 298.15 K, ±0.02 eV)

{"reaction": "COCNCBr + N -> COCNCN + Br", "type": "exchange of bromine for amino", "heat_of_reaction_ev": 0.246}
{"reaction": "COCNCBr + Cl -> COCNCCl + Br", "type": "exchange of bromine for chlorine", "heat_of_reaction_ev": 0.110}
{"reaction": "COCOC(=O)CN + ClCl -> COC(Cl)OC(=O)CN + Cl", "type": "chlorination of a saturated carbon", "heat_of_reaction_ev": -1.380}
{"reaction": "COCOC(=O)CN + C -> CN + COCOC(C)=O", "type": "exchange of groups with methane", "heat_of_reaction_ev": 0.190}
{"reaction": "CC(C#N)CC=O + C -> CCC#N + CCC=O", "type": "exchange of groups with methane", "heat_of_reaction_ev": 0.114}
{"reaction": "CC(C#N)CC=O + NO -> CC(C#N)CC=NO + O", "type": "oxime formation", "heat_of_reaction_ev": -0.550}
{"reaction": "[SiH3]N1CC1 + ClCl -> [SiH3]N1CC1Cl + Cl", "type": "chlorination of a saturated carbon", "heat_of_reaction_ev": -1.303}
{"reaction": "C#CC1=NCCO1 + C -> C#C + CC1=NCCO1", "type": "exchange of groups with methane", "heat_of_reaction_ev": -0.006}
{"reaction": "C#CC1=NCCO1 + [H][H] -> C#CC1NCCO1", "type": "hydrogenation of the C=N bond", "heat_of_reaction_ev": -0.459}
{"reaction": "C#CC1CCCC(C)C1 + C -> C#C + CC1CCCC(C)C1", "type": "exchange of groups with methane", "heat_of_reaction_ev": 0.295}
{"reaction": "C#CC1CCCC(C)C1 + ClCl -> C#CC1CC(C)CC(Cl)C1 + Cl", "type": "chlorination of a saturated carbon", "heat_of_reaction_ev": -1.378}
{"reaction": "CC(=O)CC1CNC1=O + [H][H] -> CC(O)CC1CNC1=O", "type": "hydrogenation of the C=O bond", "heat_of_reaction_ev": -0.681}
{"reaction": "CC(=O)CC1CNC1=O + O -> CC(O)(O)CC1CNC1=O", "type": "hydration of the carbonyl group", "heat_of_reaction_ev": -0.358}